Acidities of C=CCC=CCN (computed, gas phase, 298.15 K, ±1.8 kJ/mol)

ion formed: atom; deprotonation enthalpy (kJ/mol)
C=CCC=CC[NH-]: N; 1644.0